Computed geometry (gas phase, Å, at the energy minimum):

40
C14H16FN5O4
N -2.567 -1.370 -2.785
C 1.875 -1.599 -0.850
O -2.367 0.601 -1.803
H 4.232 -3.874 -2.010
H -0.126 -0.099 3.909
H -2.757 3.182 -1.731
H 2.161 -0.763 -2.819
H -4.080 2.383 -0.867
C 3.643 -2.972 -2.008
H 1.279 -2.133 1.138
C -2.469 -0.720 -1.603
C 0.362 -0.299 0.500
O 2.473 1.157 3.684
H -0.998 0.768 1.765
H -2.487 0.860 0.228
H 3.780 -2.250 -2.795
C -0.413 -0.153 1.793
O -1.247 -1.271 2.015
F 2.647 -3.663 -0.050
C 0.228 0.589 -0.572
C -3.029 2.658 -0.816
H -2.317 -0.881 -3.623
C 1.325 1.146 3.025
C 0.498 -0.084 3.014
H 1.148 -0.957 3.059
H -0.524 2.373 0.364
C -2.164 1.432 -0.640
H -2.884 3.334 0.026
H -2.486 -2.368 -2.757
C 1.187 -1.407 0.342
N 1.059 2.284 2.459
H -1.780 -1.392 1.214
H -0.420 2.408 -1.399
O -2.510 -1.269 -0.519
N 2.967 2.481 3.494
N 0.877 0.400 -1.734
C -0.683 1.788 -0.543
N 2.132 3.084 2.793
C 2.766 -2.748 -1.035
C 1.672 -0.655 -1.859

Structure: C=C(F)c1cnc(C[C@@H](C)OC(N)=O)c([C@@H](O)Cc2nnno2)c1

34
C12H13F3N2O3S
H 2.083 1.123 3.183
C 0.039 -0.782 -3.649
H 0.549 -0.732 -4.597
F 2.194 1.360 -1.390
C 1.019 1.076 2.951
C -4.052 -1.007 -0.956
O -1.076 1.722 -0.540
C 0.929 0.889 0.524
C -1.289 -0.799 -3.622
H -0.525 2.436 2.279
H 0.935 -2.299 0.593
H 0.770 2.911 0.316
H 0.498 -2.554 2.300
F 2.050 -0.740 -0.853
O -0.661 -0.496 -0.613
C -1.916 -0.693 -1.139
C 1.301 -2.262 1.618
C -0.371 0.794 -0.273
N 1.160 2.250 0.974
H -5.021 -1.117 -0.497
C 0.570 2.372 2.308
H 2.135 -2.948 1.730
H 3.054 0.592 0.244
C -2.177 -0.846 -2.474
N -2.959 -0.784 -0.279
H -0.176 -0.396 1.902
H 0.606 -0.822 -2.734
O 1.789 -0.972 1.953
H 0.470 0.813 3.852
F -1.979 -0.776 -4.784
S -3.865 -1.118 -2.654
C 0.824 0.042 1.846
C 2.136 0.509 -0.329
H 0.955 3.256 2.810

Structure: C=C(F)c1scnc1OC(=O)[C@@]1(C(F)F)NCC[C@@H]1OC

26
C8H15FN2
C -1.090 -0.709 -2.619
H 0.859 -1.290 -0.776
N 1.085 -1.769 1.937
H -0.353 -1.483 -2.491
F 0.085 1.909 -0.573
H 0.141 1.532 1.985
H -2.644 1.326 -2.747
H 1.868 -0.012 2.664
H 2.224 1.090 0.553
C -1.153 0.345 -1.797
H -1.873 0.835 0.744
H 1.589 0.069 -1.607
C -0.241 0.529 -0.606
H -1.813 2.243 -1.633
H -0.623 0.188 2.822
H -1.798 -0.818 -3.429
C 1.948 0.035 0.531
H -1.298 -0.816 0.652
H 0.456 -2.122 1.227
H 0.666 -2.010 2.827
C 1.073 -0.224 -0.693
C 1.231 -0.315 1.831
H 2.864 -0.550 0.457
N -2.147 1.323 -1.872
C -0.084 0.466 1.914
C -0.972 0.226 0.698

Structure: C=C(N)[C@]1(F)CC[C@H](N)CC1

52
C17H28N2O5
O -1.473 3.807 -1.649
H -0.715 4.081 2.340
C 1.318 -1.815 -0.414
H -3.024 3.042 -0.592
H 2.236 -2.096 -3.022
C -1.155 -1.526 -0.176
H 1.386 0.855 0.005
O 0.376 2.554 -0.983
H -0.709 -1.813 1.693
C -2.771 0.402 -0.708
C -0.509 1.708 -0.227
H 1.653 -4.033 2.100
H 2.230 -1.018 4.040
H 1.034 -2.692 -1.004
H 0.143 4.202 0.698
H -3.665 0.596 -1.309
H 0.427 4.170 -2.175
C -0.894 2.413 1.073
C -1.717 1.418 -1.143
C 2.659 -1.331 -0.989
H -1.775 2.021 2.850
H 2.268 -0.488 1.565
N 1.389 -2.305 0.967
H -2.201 -1.219 -2.001
H 3.223 -1.893 1.977
H 0.252 0.295 1.219
H -1.033 -2.593 -0.404
C 0.157 -0.818 -0.595
H -1.284 1.045 -2.077
C 2.188 -1.528 1.885
C -0.453 3.635 1.390
H -3.062 0.570 0.325
O 2.823 -0.178 -3.092
C 0.370 0.492 0.156
H 3.418 -2.093 -0.780
C -2.405 2.749 -1.441
C 1.732 -3.714 1.062
C -0.224 3.317 -2.008
O -1.431 -1.386 1.209
N -1.753 1.680 1.903
O 0.493 -1.902 3.550
H -3.043 2.640 -2.324
H 1.031 -4.305 0.476
C 2.571 -1.187 -2.483
H -0.290 2.719 -2.926
H 0.100 -0.612 -1.670
C 1.590 -1.486 3.272
C -2.379 -1.051 -0.935
H 2.753 -3.929 0.712
H -1.635 0.674 1.875
H 2.993 -0.385 -0.569
H -3.214 -1.691 -0.646

Structure: C=C(N)[C@@]12C[C@@H]([C@@H](CC=O)N(C)CC=O)[C@@H](O)CC[C@H]1COCO2